Computed reaction energies (gas phase, 298.15 K, ±3 kJ/mol)

| reaction | type | ΔH (kJ/mol) |
| --- | --- | --- |
| CS(=O)(=O)N1CCC(=O)CC1 + hydrogen, [H][H] ⇌ CS(=O)(=O)N1CCC(O)CC1 | reverse of the loss of hydrogen from the alcohol | -68.9 |
| O=S(=O)(CCl)N1CCC(O)CC1 + hydrogen chloride, Cl ⇌ CS(=O)(=O)N1CCC(O)CC1 + chlorine, ClCl | reverse of the chlorination of a saturated carbon | 94.9 |
| CS(=O)(=O)N1CCCCC1Cl + hydrogen chloride, Cl ⇌ CS(=O)(=O)N1CCCCC1 + chlorine, ClCl | reverse of the chlorination of a saturated carbon | 142.7 |
| O=S(=O)(CCl)N1CCCCC1 + hydrogen chloride, Cl ⇌ CS(=O)(=O)N1CCCCC1 + chlorine, ClCl | reverse of the chlorination of a saturated carbon | 97.9 |
| CSC1CCN(Br)C(Cl)C1 + hydrogen chloride, Cl ⇌ CSC1CCN(Br)CC1 + chlorine, ClCl | reverse of the chlorination of a saturated carbon | 121.1 |
| CS(=O)C1CCN(Br)CC1 + water, O ⇌ CSC1CCN(Br)CC1 + hydrogen peroxide, OO | reverse of the oxidation of the sulfur atom with hydrogen peroxide | 217.6 |
| CSC1(Cl)CCN(C#N)CC1 + hydrogen chloride, Cl ⇌ CSC1CCN(C#N)CC1 + chlorine, ClCl | reverse of the chlorination of a saturated carbon | 130.3 |
| CSC1CCN(C#N)CC1Cl + hydrogen chloride, Cl ⇌ CSC1CCN(C#N)CC1 + chlorine, ClCl | reverse of the chlorination of a saturated carbon | 120.7 |